Enthalpies of homolysis, computed (isolated molecules, 298.15 K, from a machine-learned potential, ±0.02 eV):

**N#CCC(C=O)Cc1ccccc1**

bond  radicals formed               enthalpy of homolysis (eV)
C-C   N#CC[CH]C=O + [CH2]c1ccccc1   3.075
C-C   [CH2]C#N + O=C[CH]Cc1ccccc1   3.197
C-C   N#CC[CH]Cc1ccccc1 + [CH]=O    3.608
C-H   N#CC[C](C=O)Cc1ccccc1 + [H]   3.835
C-H   N#CCC([C]=O)Cc1ccccc1 + [H]   3.894
C-H   N#CCC([CH]c1ccccc1)C=O + [H]  3.899
C-H   N#C[CH]C(C=O)Cc1ccccc1 + [H]  4.107
C-C   [CH2]C(C=O)CC#N + [c]1ccccc1  4.519
C-H   N#CCC(C=O)Cc1[c]cccc1 + [H]   4.894
C-H   N#CCC(C=O)Cc1c[c]ccc1 + [H]   4.895
C-H   N#CCC(C=O)Cc1cc[c]cc1 + [H]   4.903
C-C   [C]#N + [CH2]C(C=O)Cc1ccccc1  5.284

**N#CCCC(C=O)Cc1ccccc1**

bond  radicals formed                  enthalpy of homolysis (eV)
C-C   N#CCC[CH]C=O + [CH2]c1ccccc1     2.998
C-C   [CH2]CC#N + O=C[CH]Cc1ccccc1     3.533
C-C   N#CCC[CH]Cc1ccccc1 + [CH]=O      3.609
C-C   [CH2]C#N + [CH2]C(C=O)Cc1ccccc1  3.662
C-H   N#CCC[C](C=O)Cc1ccccc1 + [H]     3.799
C-H   N#CCCC([CH]c1ccccc1)C=O + [H]    3.820
C-H   N#CCCC([C]=O)Cc1ccccc1 + [H]     3.901
C-H   N#C[CH]CC(C=O)Cc1ccccc1 + [H]    4.022
C-H   N#CC[CH]C(C=O)Cc1ccccc1 + [H]    4.384
C-C   [CH2]C(C=O)CCC#N + [c]1ccccc1    4.475
C-H   N#CCCC(C=O)Cc1[c]cccc1 + [H]     4.884
C-H   N#CCCC(C=O)Cc1c[c]ccc1 + [H]     4.895
C-H   N#CCCC(C=O)Cc1cc[c]cc1 + [H]     4.904
C-C   [C]#N + [CH2]CC(C=O)Cc1ccccc1    5.273

**N#CCCC([SiH3])C=O**

bond  radicals formed               enthalpy of homolysis (eV)
C-Si  N#CCC[CH]C=O + [SiH3]         3.307
C-C   [CH2]C#N + [CH2]C([SiH3])C=O  3.488
C-C   N#CCC[CH][SiH3] + [CH]=O      3.521
C-C   [CH2]CC#N + O=C[CH][SiH3]     3.547
C-H   N#CCCC([SiH3])[C]=O + [H]     3.849
C-H   N#CCC[C]([SiH3])C=O + [H]     3.909
Si-H  N#CCCC([SiH2])C=O + [H]       3.971
C-H   N#C[CH]CC([SiH3])C=O + [H]    4.028
C-H   N#CC[CH]C([SiH3])C=O + [H]    4.233
C-C   [C]#N + [CH2]CC([SiH3])C=O    5.244

**N#Cc1ccc(C(C=O)Cc2cccs2)cc1**

bond  radicals formed                       enthalpy of homolysis (eV)
C-C   N#Cc1ccc([CH]C=O)cc1 + [CH2]c1cccs1   2.541
C-C   N#Cc1ccc([CH]Cc2cccs2)cc1 + [CH]=O    3.071
C-H   N#Cc1ccc([C](C=O)Cc2cccs2)cc1 + [H]   3.616
C-H   N#Cc1ccc(C([CH]c2cccs2)C=O)cc1 + [H]  3.797
C-H   N#Cc1ccc(C([C]=O)Cc2cccs2)cc1 + [H]   3.906
C-C   N#Cc1cc[c]cc1 + O=C[CH]Cc1cccs1       4.095
C-C   [CH2]C(C=O)c1ccc(C#N)cc1 + [c]1cccs1  4.753
C-H   N#Cc1c[c]c(C(C=O)Cc2cccs2)cc1 + [H]   4.939
C-H   N#Cc1[c]cc(C(C=O)Cc2cccs2)cc1 + [H]   4.969
C-H   N#Cc1ccc(C(C=O)Cc2[c]ccs2)cc1 + [H]   5.010
C-H   N#Cc1ccc(C(C=O)Cc2c[c]cs2)cc1 + [H]   5.013
C-H   N#Cc1ccc(C(C=O)Cc2cc[c]s2)cc1 + [H]   5.107
C-C   [C]#N + O=CC(Cc1cccs1)c1cc[c]cc1      5.796